Electron affinities of radicals (calculated, isolated molecules, 298.15 K, ±0.02 eV):

radical: anion | electron affinity (eV)
[CH2]C(=O)OCC(=C)C: C=C(C)COC([CH2-])=O | 1.875
NCC(O)[CH]C(=O)O: NCC(O)[CH-]C(=O)O | 2.286
NCC(O)CC([O])=O: NCC(O)CC(=O)[O-] | 3.927